**Geometry (calculated, gas phase, Å, at the energy minimum)**

COC(=O)[C@@H]1NC(=O)[C@H]1CCO, C7H11NO4:

Rotational constants (GHz): 1.777, 0.529, 0.438

23
C7H11NO4
C -1.026 1.211 0.945
H -2.273 1.758 2.602
C 0.725 0.336 -0.830
C 1.498 0.520 1.098
H 0.333 1.154 -1.434
H 0.468 1.367 3.128
C -0.596 -2.345 -2.948
C -1.350 1.205 2.435
O 1.647 -1.701 -1.723
N 1.986 0.623 -0.170
H 0.131 -2.351 -3.755
O -0.369 1.841 3.221
H -1.521 0.175 2.769
C 0.717 -0.945 -1.622
O 2.010 0.619 2.186
H -1.924 0.944 0.382
H -0.215 -0.789 0.828
H -1.606 -2.349 -3.338
H -0.425 -3.205 -2.306
C 0.076 0.235 0.586
H 2.931 0.605 -0.518
O -0.481 -1.132 -2.190
H -0.738 2.224 0.655

CC(=O)c1n[nH]nc1SCC#C[C@@H]1CC[C@H]1C(F)F, C12H13F2N3OS:

Rotational constants (GHz): 0.466, 0.230, 0.191

32
C12H13F2N3OS
C -1.288 -1.661 2.562
C 2.272 2.706 0.658
H 3.344 2.853 0.789
C -2.024 -1.326 -1.442
H -3.230 -1.446 -3.974
H -1.802 -1.594 3.520
H 1.986 2.992 2.892
C 1.555 2.521 2.013
H -4.429 -0.171 -3.621
C -1.656 -1.616 -0.110
N -0.983 -1.603 -2.237
C 0.694 0.083 2.254
C 1.754 0.990 1.861
C -3.309 -0.815 -1.938
F 3.164 0.902 -1.636
S -2.602 -1.388 1.330
C -3.430 -0.537 -3.409
H 0.863 -2.257 -1.696
N -0.406 -2.076 -0.113
H 2.704 0.693 2.311
H 0.499 2.771 1.944
H 1.890 3.458 -0.025
C 1.949 1.233 0.339
F 2.610 -0.873 -0.485
C 2.994 0.433 -0.370
O -4.219 -0.639 -1.150
C -0.211 -0.689 2.459
H -0.897 -2.670 2.447
N -0.074 -2.042 -1.401
H -2.684 0.196 -3.711
H 3.966 0.446 0.125
H 1.000 1.128 -0.188

CN(C)[C@@H]1C[C@@H](C2CC2)CCC1=O, C11H19NO:

Rotational constants (GHz): 1.223, 0.576, 0.460

32
C11H19NO
C 0.536 0.401 -0.890
C -0.592 2.302 -2.359
C -2.280 -1.364 0.261
H -2.690 -2.326 -0.042
H 0.111 -0.513 -1.315
H -1.326 1.076 0.021
C -0.996 -2.598 1.834
H 1.263 3.537 -2.304
H 0.121 1.656 0.817
C 1.958 0.084 -0.422
H -1.624 -2.298 2.686
H 2.410 1.001 -0.034
O 1.425 -0.414 2.924
C 0.582 1.443 -1.987
H 0.004 -2.804 2.213
H 2.566 -0.235 -1.271
H -0.938 -0.010 2.235
N -0.947 -1.575 0.800
H -0.758 2.501 -3.406
C 1.059 -0.600 1.784
H -1.398 -3.517 1.413
H 1.625 -1.937 0.243
H 0.508 3.242 -0.678
H -2.246 -0.725 -0.618
C 1.986 -0.998 0.666
C 0.616 2.918 -1.702
H -1.492 2.228 -1.768
H -2.965 -0.915 0.997
C -0.317 0.789 0.316
C -0.379 -0.344 1.347
H 2.986 -1.140 1.070
H 1.193 1.135 -2.827

CN(C)[C@@H]1C[C@H](C2CC2)CCC1=O, C11H19NO:

Rotational constants (GHz): 1.458, 0.469, 0.395

32
C11H19NO
H 0.517 -2.343 0.390
C 2.507 -0.498 0.664
H -2.203 -0.371 -2.760
H -1.381 -0.756 2.179
H -0.547 0.244 -2.945
C -1.092 0.536 -0.319
C 3.433 0.656 0.914
H 0.860 0.414 1.630
H 2.893 -0.319 2.837
C 0.413 0.278 -0.461
H 0.595 -0.426 -1.278
H 0.897 1.218 -0.729
H -3.741 0.954 -1.132
H 2.984 1.591 1.218
O -2.696 -1.261 -0.520
C 1.021 -0.302 0.814
H 2.795 -1.181 -0.126
C -1.187 -1.418 1.330
H -3.264 2.408 -2.028
C 3.377 -0.493 1.887
H -1.900 1.205 -3.515
C -2.985 1.742 -1.212
H -1.706 -2.359 1.504
H -1.211 1.206 0.542
H 0.744 -2.014 2.100
H 4.219 -1.167 1.923
H -2.985 2.324 -0.290
C 0.323 -1.609 1.179
C -1.774 -0.771 0.094
H 4.313 0.754 0.297
C -1.575 0.525 -2.729
N -1.646 1.235 -1.460

COC/C=C/[C@@H]1C[C@@H]1CC(C)=O, C10H16O2:

Rotational constants (GHz): 1.163, 0.656, 0.478

28
C10H16O2
H -2.356 -2.431 -2.014
O 2.454 -0.562 0.323
H -2.019 -0.014 -1.514
O -0.367 2.451 2.433
H 0.808 1.064 -1.600
H -1.528 -2.876 -0.452
C -1.501 0.904 0.949
H -0.683 -1.008 1.110
H -2.142 1.629 2.856
H -0.789 0.484 2.916
H 0.818 -2.374 -0.131
H 1.546 -2.418 -1.724
H -1.982 1.639 0.311
C -1.221 1.324 2.359
C -1.619 -2.174 -1.269
H 1.550 3.038 2.207
C -1.435 -0.714 -0.931
C 1.795 -0.587 -0.694
H 1.011 1.869 0.982
C -1.178 -0.294 0.457
C 0.951 -1.799 -1.045
C 1.780 0.571 -1.657
H 1.908 0.225 -2.683
H -0.311 -1.217 -2.752
C 0.955 2.146 2.037
C -0.369 -1.471 -1.703
H 2.562 1.277 -1.395
H 1.362 1.319 2.625

COC/C=C/[C@@H]1C[C@H]1CC(C)=O, C10H16O2:

Rotational constants (GHz): 1.591, 0.406, 0.358

28
C10H16O2
C 3.029 2.812 -0.253
C -2.201 -1.314 1.442
H 3.595 2.617 -1.170
C 3.197 0.552 0.364
O -1.240 -1.006 2.112
H 3.754 0.354 -0.560
C -0.158 -0.641 -1.185
H 3.272 3.805 0.114
C 1.757 0.191 0.178
C 1.260 -0.270 -0.971
C -1.257 0.054 -0.443
H -3.334 -0.130 0.101
H -0.943 0.852 0.214
H 1.963 2.764 -0.488
H 3.636 -0.043 1.164
O 3.383 1.900 0.762
H -0.330 -1.690 -1.399
H 1.929 -0.400 -1.818
H -0.681 1.260 -2.214
C -1.086 0.305 -1.915
H -3.052 -2.532 2.979
C -3.244 -2.281 1.941
H -3.218 -3.187 1.334
H 1.107 0.309 1.039
H -4.240 -1.852 1.836
H -2.659 -1.564 -0.626
C -2.426 -0.741 0.056
H -1.811 -0.122 -2.594